## Geometry and vibrations, calculated (isolated molecules, Å, at the energy minimum)

### O/N=C/c1cc(/C=C\n2ccnn2)oc1[C@@H](O)c1ccccc1, C16H14N4O3

Harmonic vibrations (cm^-1): 15, 19, 30, 38, 52, 92, 93, 105, 131, 144, 160, 194, 205, 225, 256, 264, 274, 306, 326, 399, 403, 409, 412, 441, 488, 508, 566, 614, 623, 630, 637, 662, 679, 682, 708, 712, 761, 770, 790, 800, 838, 844, 857, 864, 879, 884, 939, 951, 960, 970, 982, 988, 993, 1012, 1018, 1029, 1047, 1085, 1088, 1110, 1127, 1128, 1161, 1175, 1182, 1197, 1213, 1224, 1238, 1257, 1284, 1299, 1302, 1336, 1348, 1359, 1377, 1398, 1421, 1432, 1473, 1492, 1502, 1525, 1530, 1588, 1633, 1636, 1652, 1693, 1721, 3000, 3174, 3177, 3188, 3188, 3191, 3198, 3208, 3228, 3271, 3282, 3315, 3836, 3844
Zero-point energy: 741 kJ/mol
Entropy at 298.15 K (vibrations below 60 cm^-1 counted as 60): 611.9 J/(mol K)
Rotational constants (GHz): 0.363, 0.197, 0.139

37
C16H14N4O3
C -1.225 1.293 -1.454
C 1.411 -1.087 3.175
C 2.663 -0.762 2.670
H -1.414 -2.045 0.576
H -1.197 1.104 -3.627
C -1.527 3.365 -0.013
H 3.460 -0.474 3.341
H 0.622 1.817 3.725
N -0.600 -1.437 -4.592
C -0.502 -1.893 -0.012
H 3.866 -0.550 0.901
H -1.915 4.371 0.005
N -0.909 3.264 3.373
C -0.764 -0.810 -1.008
H 2.039 -1.202 -0.637
C 2.892 -0.805 1.295
H -0.413 -2.206 -6.276
H -0.596 -1.692 2.697
C -1.093 0.663 -2.651
C -0.012 2.304 3.007
C 0.385 -1.453 2.306
N -1.044 2.992 1.251
H 0.115 -3.726 -0.116
H -1.929 3.208 -2.010
N -1.523 3.689 2.316
O -0.187 -3.066 -0.744
C 1.870 -1.171 0.431
C 0.609 -1.497 0.935
C -0.787 -0.711 -2.370
H -0.367 -2.771 -3.035
O -0.367 -2.564 -5.388
O -1.032 0.396 -0.440
C -0.083 2.123 1.655
C -0.561 -1.755 -3.354
C -1.563 2.660 -1.153
H 1.229 -1.054 4.240
H 0.450 1.481 0.982

### O/N=C\c1cc(/C=C/n2ccnn2)oc1[C@@H](O)c1ccccc1, C16H14N4O3

Harmonic vibrations (cm^-1): 13, 20, 27, 31, 50, 60, 70, 105, 147, 155, 169, 194, 206, 216, 246, 269, 298, 310, 328, 378, 398, 408, 417, 433, 514, 528, 567, 593, 624, 629, 640, 680, 698, 707, 711, 749, 753, 769, 802, 827, 840, 855, 856, 860, 875, 876, 931, 936, 939, 955, 958, 991, 992, 1010, 1018, 1038, 1048, 1084, 1091, 1110, 1120, 1132, 1169, 1175, 1179, 1198, 1221, 1226, 1271, 1281, 1305, 1313, 1321, 1341, 1343, 1348, 1351, 1377, 1385, 1404, 1459, 1491, 1505, 1527, 1531, 1589, 1624, 1636, 1652, 1702, 1720, 3015, 3174, 3178, 3189, 3198, 3199, 3210, 3225, 3237, 3279, 3302, 3302, 3833, 3845
Zero-point energy: 742 kJ/mol
Entropy at 298.15 K (vibrations below 60 cm^-1 counted as 60): 618.1 J/(mol K)
Rotational constants (GHz): 0.317, 0.143, 0.109

37
C16H14N4O3
C 3.463 -0.037 2.367
H 2.032 1.555 2.201
H 3.513 0.018 3.445
H -0.918 -1.686 -2.074
C -2.383 -0.814 -0.796
H -4.990 -4.893 -2.830
N -2.675 -2.773 -2.179
C -0.678 2.059 0.726
C -1.920 -1.708 -1.676
H -4.602 -2.634 -1.261
C 4.223 -0.983 1.681
C 4.152 -1.056 0.296
C -1.591 0.274 -0.286
H -2.726 3.578 3.394
O 1.977 3.069 -0.212
N -1.129 3.758 2.470
C -1.866 1.253 0.613
C -3.952 -3.156 -1.936
C 3.324 -0.182 -0.405
C -4.124 -4.267 -2.714
H 1.769 1.502 -1.553
N -2.967 -4.514 -3.390
C 0.227 1.491 -0.133
N -2.093 -3.612 -3.066
H 0.515 3.754 1.374
H 2.933 3.149 -0.223
C 2.633 0.828 1.669
O -2.332 3.067 2.684
C 1.664 1.712 -0.483
H 4.738 -1.789 -0.240
C -0.414 3.232 1.546
H -3.394 -0.871 -0.417
H -2.791 1.400 1.137
H 4.864 -1.660 2.227
C 2.563 0.761 0.277
O -0.312 0.410 -0.749
H 3.266 -0.238 -1.484